Calculated positions (Å), displacements from the relaxed shape (Å), forces (eV/Å, ±0.009) and work on the way back, half of force times distance (eV), distorted molecules. Atoms in the order of the SMILES, hydrogens last

C=CO[C@H](O)/C=C\CF

atom x y z dx dy dz Fx Fy Fz work
C1 -1.964 2.132 -2.407 -0.081 -0.033 -0.020 5.432 0.758 5.639 0.289
C2 -1.382 1.092 -1.731 -0.014 -0.010 0.049 -1.573 0.656 -2.351 0.050
O3 -0.423 1.318 -0.764 0.007 0.092 0.030 -0.369 -2.348 -0.413 0.115
C4 -0.038 0.051 -0.198 0.038 0.038 -0.028 -1.631 -0.245 1.838 0.061
O5 -1.161 -0.554 0.582 -0.005 -0.009 0.052 1.612 -0.622 -2.811 0.074
C6 1.107 0.326 0.695 0.004 0.003 -0.012 1.900 1.484 0.896 -0.001
C7 1.772 -0.564 1.484 0.077 0.016 -0.003 -4.564 0.085 -3.810 0.169
C8 1.340 -1.953 1.592 0.048 0.058 -0.019 -1.922 -2.925 -0.032 0.131
F9 2.482 -2.773 1.766 0.046 0.016 0.031 -0.661 0.454 -0.173 0.014
H10 -2.606 2.057 -3.133 -0.004 0.033 0.044 -3.385 -0.773 -3.743 0.088
H11 -1.571 3.153 -2.124 0.022 -0.013 -0.016 -0.764 -1.149 -0.379 -0.002
H12 -1.644 0.036 -2.069 0.007 -0.050 -0.042 0.621 1.330 1.066 0.053
H13 0.181 -0.743 -0.914 0.011 -0.011 0.018 -0.187 0.400 -0.368 0.007
H14 -1.386 0.004 1.288 -0.032 -0.033 0.017 -0.227 1.389 1.398 0.007
H15 1.405 1.423 0.653 -0.052 0.079 -0.026 -0.201 -1.574 0.316 0.061
H16 2.486 -0.326 2.120 -0.050 -0.042 0.017 3.352 1.492 2.571 0.093
H17 0.688 -2.405 0.734 -0.047 -0.041 -0.012 1.528 1.087 1.137 0.065
H18 0.661 -2.155 2.485 -0.026 0.022 -0.018 1.037 0.502 -0.782 0.001

Sum of the work: 1.277 eV. Energy above the relaxed shape: 1.259 eV

C=C(C)c1nccc(NC(C)=O)n1

atom x y z dx dy dz Fx Fy Fz work
C1 3.653 0.428 1.548 0.000 0.000 0.000 -0.036 0.022 -0.003 0.000
C2 2.657 -0.186 0.899 0.000 0.000 0.000 0.005 -0.017 -0.006 0.000
C3 2.799 -1.563 0.325 0.000 0.000 0.000 -0.011 0.002 0.001 0.000
C4 1.353 0.495 0.726 0.000 0.000 0.000 -0.041 0.127 0.030 0.000
N5 1.213 1.732 1.221 0.000 0.000 0.000 0.069 -0.090 -0.006 0.000
C6 0.025 2.300 1.038 0.000 0.000 0.000 -0.189 0.121 -0.025 0.000
C7 -1.034 1.690 0.382 0.000 0.000 0.000 0.731 0.559 0.516 0.000
C8 -0.776 0.407 -0.089 0.000 0.000 0.000 0.582 3.084 1.564 0.000
N9 -1.767 -0.205 -0.717 -0.075 0.181 0.053 5.153 -10.127 -2.596 1.179
C10 -2.990 -0.084 -1.112 0.000 0.000 0.000 -2.908 2.161 -0.102 0.000
C11 -3.687 -1.165 -1.899 0.000 0.000 0.000 0.343 -0.103 0.059 0.000
O12 -3.528 0.967 -0.833 0.000 0.000 0.000 -1.740 0.899 -0.225 0.000
N13 0.407 -0.189 0.078 0.000 0.000 0.000 -0.548 -0.490 -0.404 0.000
H14 4.606 -0.062 1.677 0.000 0.000 0.000 0.012 -0.005 0.004 0.000
H15 3.519 1.421 1.950 0.000 0.000 0.000 0.004 -0.013 -0.007 0.000
H16 2.621 -1.557 -0.749 0.000 0.000 0.000 0.001 -0.001 -0.005 0.000
H17 3.798 -1.947 0.519 0.000 0.000 0.000 0.005 -0.009 -0.003 0.000
H18 2.066 -2.243 0.759 0.000 0.000 0.000 -0.001 -0.002 0.002 0.000
H19 -0.093 3.300 1.436 0.000 0.000 0.000 0.028 0.023 0.022 0.000
H20 -1.989 2.165 0.243 0.000 0.000 0.000 -0.018 -0.042 -0.022 0.000
H21 -1.320 -1.284 -1.031 0.000 0.000 0.000 -1.519 3.875 1.147 0.000
H22 -3.254 -2.149 -1.744 0.000 0.000 0.000 0.006 -0.036 -0.007 0.000
H23 -4.735 -1.173 -1.617 0.000 0.000 0.000 0.049 0.060 0.038 0.000
H24 -3.622 -0.916 -2.958 0.000 0.000 0.000 0.022 0.003 0.028 0.000

Sum of the work: 1.179 eV. Energy above the relaxed shape: 1.315 eV

C=C[C@H](O/C=C/c1ccc([N+](=O)[O-])cc1)[C@@H]1CO1

atom x y z dx dy dz Fx Fy Fz work
C1 1.194 0.610 -4.683 -0.020 0.016 0.018 0.183 -0.081 -2.740 0.027
C2 2.007 0.431 -3.672 0.012 0.024 -0.031 -0.630 -0.434 2.277 0.044
C3 1.542 0.430 -2.212 0.007 -0.014 0.001 -0.332 0.859 -0.808 0.008
O4 0.119 0.639 -2.243 -0.011 -0.019 -0.031 0.730 0.071 -0.161 0.002
C5 -0.583 0.314 -1.161 -0.001 0.013 -0.043 -0.149 -1.207 3.494 0.083
C6 -0.112 -0.108 0.116 0.007 0.001 0.046 -1.964 1.128 -4.674 0.114
C7 -1.019 -0.503 1.150 -0.020 -0.020 -0.029 2.709 0.913 3.038 0.080
C8 -2.303 -0.851 1.042 0.026 0.037 0.042 -3.786 -1.378 -2.298 0.123
C9 -3.152 -1.188 2.117 -0.023 0.021 0.032 0.709 0.268 -1.071 0.022
C10 -2.603 -1.138 3.348 -0.017 0.003 -0.012 0.610 -0.047 2.003 0.017
N11 -3.423 -1.493 4.521 0.002 -0.003 0.014 -0.508 0.090 -0.993 0.008
O12 -2.939 -1.475 5.616 -0.022 -0.031 -0.003 1.360 0.173 1.439 0.020
O13 -4.585 -1.779 4.328 0.002 0.025 0.040 -1.066 -0.264 -0.660 0.018
C14 -1.275 -0.779 3.598 -0.005 -0.012 0.022 0.700 0.340 -0.971 0.014
C15 -0.485 -0.448 2.502 0.001 -0.006 0.021 -0.618 -0.220 -0.532 0.005
C16 2.254 1.553 -1.495 -0.012 0.009 -0.015 -0.259 -0.500 0.853 0.007
C17 3.623 1.357 -1.063 -0.033 0.000 0.011 0.247 -0.027 0.025 0.004
O18 2.588 1.337 -0.081 -0.015 0.012 0.027 -0.024 0.024 -0.761 0.010
H19 0.123 0.773 -4.623 -0.033 -0.007 -0.032 0.318 0.012 0.245 0.009
H20 1.640 0.540 -5.718 0.013 -0.020 -0.020 -0.680 0.196 1.216 0.019
H21 3.041 0.208 -3.764 -0.014 -0.015 0.006 0.714 -0.005 -0.399 0.006
H22 1.760 -0.504 -1.701 -0.001 0.005 0.022 0.073 -0.257 -0.052 0.001
H23 -1.669 0.401 -1.332 -0.030 -0.003 -0.010 0.692 0.010 -0.049 0.010
H24 0.925 -0.079 0.259 -0.017 0.026 -0.015 1.169 -0.078 0.608 0.016
H25 -2.745 -0.981 0.009 -0.005 -0.006 0.004 0.505 0.263 1.251 0.000
H26 -4.168 -1.510 2.014 -0.015 0.013 0.056 -0.236 0.009 -0.275 0.006
H27 -0.850 -0.738 4.588 0.032 -0.005 0.006 -0.288 -0.083 0.064 0.004
H28 0.546 -0.131 2.640 0.004 0.008 0.007 -0.191 -0.106 0.014 0.001
H29 1.887 2.545 -1.681 -0.028 0.000 0.023 -0.069 0.265 -0.204 0.001
H30 4.101 0.408 -1.256 -0.034 0.007 -0.005 0.001 -0.218 0.034 0.001
H31 4.304 2.188 -1.022 -0.010 -0.025 -0.012 0.081 0.281 0.087 0.004

Sum of the work: 0.684 eV. Energy above the relaxed shape: 0.700 eV

CC(C)(C)CC(=N)S(C)(=O)=O

atom x y z dx dy dz Fx Fy Fz work
C1 -1.540 1.153 1.564 -0.032 0.037 -0.054 2.555 -0.766 4.832 0.186
C2 -0.301 1.231 0.719 0.044 0.003 0.083 -3.627 -3.047 -3.915 0.247
C3 -0.520 2.486 -0.016 -0.142 -0.118 0.008 7.954 4.426 0.777 0.823
C4 0.974 0.983 1.383 -0.005 -0.066 0.010 0.570 0.111 1.985 -0.005
C5 -0.509 0.146 -0.517 -0.023 -0.038 -0.021 2.731 -1.415 0.864 0.014
C6 -0.312 -1.400 -0.099 -0.009 -0.155 -0.027 1.567 8.015 -3.004 0.588
N7 -1.092 -1.865 0.687 -0.003 0.020 0.004 -3.579 0.136 1.797 -0.010
S8 1.255 -2.024 -0.647 0.087 0.083 0.059 -7.621 -9.093 -3.024 0.798
C9 0.765 -2.342 -2.450 -0.046 -0.045 -0.025 0.367 0.683 0.000 0.024
O10 1.110 -3.435 -0.191 -0.055 -0.024 -0.086 1.878 2.126 0.531 0.100
O11 2.243 -1.112 -0.494 -0.063 0.131 0.082 4.932 3.589 0.941 -0.118
H12 -1.295 1.969 2.399 0.113 0.093 0.006 -1.233 -1.550 -1.457 0.146
H13 -2.473 1.276 1.110 -0.012 0.003 0.000 -1.135 0.568 -0.916 -0.008
H14 -1.564 0.149 2.098 -0.026 0.011 0.006 -0.101 1.220 -0.459 -0.007
H15 -1.407 2.734 -0.499 -0.106 -0.013 0.088 -1.449 0.043 -0.568 -0.052
H16 -0.158 3.298 0.789 0.163 -0.088 0.055 -1.622 -1.016 -1.529 0.130
H17 0.508 2.763 -0.756 0.044 0.030 -0.050 -3.045 -1.105 1.343 0.117
H18 1.035 -0.011 1.907 0.018 -0.103 0.011 -0.151 0.934 -0.688 0.053
H19 1.137 1.753 2.150 0.043 -0.085 0.032 -0.065 -0.151 0.068 -0.006
H20 1.773 1.104 0.696 -0.052 0.016 0.006 0.813 -0.212 -0.622 0.025
H21 -1.451 0.327 -0.999 0.032 0.053 -0.064 -0.375 -0.105 -0.203 0.002
H22 0.359 0.293 -1.211 0.114 -0.130 0.059 -1.024 0.588 0.219 0.090
H23 -0.707 -2.711 0.828 0.030 0.124 0.001 1.003 -4.872 1.742 0.286
H24 -0.131 -3.025 -2.562 -0.039 -0.134 -0.028 1.040 0.992 0.743 0.097
H25 1.601 -2.807 -3.017 -0.066 0.011 -0.168 -0.304 0.394 0.702 0.047
H26 0.573 -1.336 -2.858 -0.133 -0.019 0.024 -0.078 -0.494 -0.161 -0.008

Sum of the work: 3.558 eV. Energy above the relaxed shape: 3.683 eV